Vibrations of COC(=O)[C@H]1CN[C@]2(CO)CC[C@@H](CN)C[C@H]12, C12H22N2O3 (calculated, isolated molecules, harmonic):

Frequencies (harmonic, cm-1): 22, 35, 61, 92, 109, 112, 152, 166, 178, 190, 208, 212, 222, 235, 266, 272, 316, 340, 345, 389, 395, 428, 481, 497, 519, 598, 659, 685, 712, 740, 794, 802, 830, 848, 865, 894, 910, 935, 957, 980, 1002, 1010, 1023, 1043, 1058, 1069, 1074, 1085, 1101, 1107, 1136, 1153, 1162, 1174, 1185, 1194, 1206, 1225, 1228, 1239, 1262, 1272, 1285, 1301, 1315, 1318, 1328, 1343, 1358, 1367, 1374, 1392, 1394, 1407, 1414, 1430, 1450, 1478, 1489, 1492, 1494, 1496, 1504, 1508, 1513, 1515, 1518, 1659, 1789, 2972, 2986, 3009, 3012, 3020, 3035, 3050, 3054, 3057, 3060, 3064, 3067, 3079, 3093, 3097, 3125, 3146, 3178, 3501, 3510, 3588, 3866
Zero-point energy: 908.9 kJ/mol
Entropy at 298.15 K (vibrations below 60 cm^-1 counted as 60): 557.0 J/(mol K)
Rotational constants (GHz): 0.486, 0.434, 0.276